Conformers (calculated, isolated molecules, atoms numbered as in the SMILES, hydrogens last, ±0.1 kcal/mol)

**O=C([SiH3])CC(=O)C(=O)O**

| conformer | shape | relative energy (kcal/mol) |
| --- | --- | --- |
| 1 | O1-C2-C4-C5 27°; C2-C4-C5-O6 -114°; C4-C5-C7-O8 4°; C5-C7-O9-H15 1°; hydrogen bond O9-H···O6 2.05 Å | 0.00 |
| 2 | O1-C2-C4-C5 130°; C2-C4-C5-O6 2°; C4-C5-C7-O8 -2°; C5-C7-O9-H15 0°; hydrogen bond O9-H···O6 2.04 Å | 0.46 |
| 3 | O1-C2-C4-C5 153°; C2-C4-C5-O6 134°; C4-C5-C7-O8 6°; C5-C7-O9-H15 -1°; hydrogen bond O9-H···O6 2.04 Å | 1.12 |
| 4 | O1-C2-C4-C5 10°; C2-C4-C5-O6 -115°; C4-C5-C7-O8 15°; C5-C7-O9-H15 -180° | 2.30 |
| 5 | O1-C2-C4-C5 131°; C2-C4-C5-O6 3°; C4-C5-C7-O8 -7°; C5-C7-O9-H15 179° | 2.39 |

**O=C([SiH3])CC(=O)CCO**

| conformer | shape | relative energy (kcal/mol) |
| --- | --- | --- |
| 1 | O1-C2-C4-C5 128°; C2-C4-C5-O6 26°; C4-C5-C7-C8 -178°; C5-C7-C8-O9 63°; C7-C8-O9-H19 -70°; hydrogen bond O9-H···O6 2.23 Å | 0.00 |
| 2 | O1-C2-C4-C5 130°; C2-C4-C5-O6 19°; C4-C5-C7-C8 -177°; C5-C7-C8-O9 62°; C7-C8-O9-H19 -71°; hydrogen bond O9-H···O6 2.23 Å | 0.04 |
| 3 | O1-C2-C4-C5 129°; C2-C4-C5-O6 25°; C4-C5-C7-C8 -173°; C5-C7-C8-O9 -65°; C7-C8-O9-H19 67°; hydrogen bond O9-H···O6 2.19 Å | 0.06 |
| 4 | O1-C2-C4-C5 101°; C2-C4-C5-O6 66°; C4-C5-C7-C8 65°; C5-C7-C8-O9 -74°; C7-C8-O9-H19 90°; hydrogen bond O9-H···O1 1.97 Å | 0.85 |
| 5 | O1-C2-C4-C5 91°; C2-C4-C5-O6 88°; C4-C5-C7-C8 169°; C5-C7-C8-O9 64°; C7-C8-O9-H19 -66°; hydrogen bond O9-H···O6 2.17 Å | 0.85 |

**O=C([SiH3])CC(=O)CO**

| conformer | shape | relative energy (kcal/mol) |
| --- | --- | --- |
| 1 | O1-C2-C4-C5 128°; C2-C4-C5-O6 37°; C4-C5-C7-O8 -177°; C5-C7-O8-H16 -4°; hydrogen bond O8-H···O6 2.05 Å | 0.00 |
| 2 | O1-C2-C4-C5 91°; C2-C4-C5-O6 85°; C4-C5-C7-O8 174°; C5-C7-O8-H16 3°; hydrogen bond O8-H···O6 2.06 Å | 1.02 |
| 3 | O1-C2-C4-C5 88°; C2-C4-C5-O6 86°; C4-C5-C7-O8 175°; C5-C7-O8-H16 3°; hydrogen bond O8-H···O6 2.06 Å | 1.05 |
| 4 | O1-C2-C4-C5 63°; C2-C4-C5-O6 104°; C4-C5-C7-O8 -10°; C5-C7-O8-H16 67°; hydrogen bond O8-H···O1 1.97 Å | 1.12 |

**O=C([SiH3])CC(=O)Cc1ccccc1**

| conformer | shape | relative energy (kcal/mol) |
| --- | --- | --- |
| 1 | O1-C2-C4-C5 132°; C2-C4-C5-O6 9°; C4-C5-C7-C8 -66°; C5-C7-C8-C9 -71° | 0.00 |
| 2 | O1-C2-C4-C5 98°; C2-C4-C5-O6 139°; C4-C5-C7-C8 90°; C5-C7-C8-C9 63° | 0.07 |
| 3 | O1-C2-C4-C5 -131°; C2-C4-C5-O6 -25°; C4-C5-C7-C8 -73°; C5-C7-C8-C9 -64° | 0.18 |
| 4 | O1-C2-C4-C5 134°; C2-C4-C5-O6 0°; C4-C5-C7-C8 51°; C5-C7-C8-C9 71° | 0.72 |
| 5 | O1-C2-C4-C5 11°; C2-C4-C5-O6 -120°; C4-C5-C7-C8 35°; C5-C7-C8-C9 -105° | 0.80 |

**O=C([SiH3])CC(=O)[SiH3]**

| conformer | shape | relative energy (kcal/mol) |
| --- | --- | --- |
| 1 | O1-C2-C4-C5 -130°; C2-C4-C5-O6 -25° | 0.00 |
| 2 | O1-C2-C4-C5 -32°; C2-C4-C5-O6 -129° | 0.01 |

**O=C([SiH3])CC(=O)c1ccc(F)cc1**

| conformer | shape | relative energy (kcal/mol) |
| --- | --- | --- |
| 1 | O1-C2-C4-C5 134°; C2-C4-C5-O6 7°; C4-C5-C7-C8 179° | 0.00 |
| 2 | O1-C2-C4-C5 -114°; C2-C4-C5-O6 -90°; C4-C5-C7-C8 -10° | 0.47 |
| 3 | O1-C2-C4-C5 111°; C2-C4-C5-O6 85°; C4-C5-C7-C8 -170° | 0.49 |